## Tautomers, calculated (isolated molecules, 298.15 K, machine-learned potential, ±1.5 kJ/mol)

tautomer A: tautomer B | ΔH (A to B) (kJ/mol) | ΔG (A to B) (kJ/mol)
CCSCNC(C)=O: CCSCN=C(C)O | 52 | 56
CCSCNC(C)=O: C=C(O)NCSCC | 109 | 110
CCSCOC(C)=O: C=C(O)OCSCC | 106 | 110
CCSC[N+](=O)[O-]: CCSC=[N+]([O-])O | 49 | 48
CN(C)CSCC=O: CN(C)CSC=CO | 6 | 10